# Calculated enthalpies of isomers (gas phase, 298.15 K)

## C18H22S (±1.2 kJ/mol)

isomer: relative enthalpy (kJ/mol)
C(#C[C@@]12CCCCS[C@H]1CCCC2)c1ccccc1: 0
C(#C[C@@]12CCCCS[C@@H]1CCCC2)c1ccccc1: 7

## C12H12OS (±1 kJ/mol)

CC#C[C@@H]1CC[C@H](c2cccs2)C1=O: 0
CC#C[C@@H]1CC[C@@H](c2cccs2)C1=O: 1

## C4H4FN5O2 (±2 kJ/mol)

O=C(N/C=N\O)c1n[nH]c(F)n1: 0
NC(=O)N(O)c1nncnc1F: 53
O/N=C\n1ncc(/C(F)=N/O)n1: 280